Computed tautomeric equilibria (isolated molecules, 298.15 K, ±1 to 3 kJ/mol)

tautomer A: tautomer B, ΔH (A to B) (kJ/mol), ΔG (A to B) (kJ/mol)
CN(C)COC(=O)CC=O: CN(C)COC(=O)C=CO, -15, -9
C=CC=CC=CN: CC=CC=CC=N, -10, -11
C=CC=CC=CN: C=CC=CCC=N, 18, 16
O=C(O)Nc1ccc(Cl)cc1: OC(O)=Nc1ccc(Cl)cc1, 75, 75
CC(=O)Nc1nc(C(N)=O)c[nH]1: CC(=O)Nc1ncc(C(N)=O)[nH]1, 8, 8
CC(=O)Nc1nc(C(N)=O)c[nH]1: C=C(O)Nc1nc(C(=N)O)c[nH]1, 169, 172
CC(=O)Nc1nc(C(N)=O)c[nH]1: C=C(O)N=C1N=CC(C(N)=O)N1, 183, 187
CC(=O)Nc1nc(C(N)=O)c[nH]1: CC(=O)Nc1nc(C(=N)O)c[nH]1, 52, 54
COC(=O)CC(C)S(C)(=O)=O: COC(O)=CC(C)S(C)(=O)=O, 85, 88
CNc1c(C=O)ccc(C(F)F)c1F: CN=C1C(F)=C(C(F)F)C=CC1C=O, 138, 133
CCC=CO: CCCC=O, -38, -38
C#Cc1c[nH]c(C(F)(F)F)n1: C#Cc1cnc(C(F)(F)F)[nH]1, -3, -3
CC(CC#N)C(=O)OO: CC(CC#N)=C(O)OO, 104, 101
O=CC(Br)Cc1ccc(Cl)cc1: OC=C(Br)Cc1ccc(Cl)cc1, 21, 22
C=CC(OCC=CCC(C)=O)S(C)(=O)=O: C=CC(OCC=CC=C(C)O)S(C)(=O)=O, 23, 24
C=CC(OCC=CCC(C)=O)S(C)(=O)=O: C=CC(OCCC=CC(=C)O)S(C)(=O)=O, 36, 35
C=CC(OCC=CCC(C)=O)S(C)(=O)=O: C=CC(OCCC=CC(C)=O)S(C)(=O)=O, -7, -12
C=CC(OCC=CCC(C)=O)S(C)(=O)=O: C=CC(OCC=CCC(=C)O)S(C)(=O)=O, 56, 52
O=CCc1ccncc1: OC=Cc1ccncc1, 20, 24
O=CCc1ccncc1: O=CC=C1C=CNC=C1, 40, 43